## Computed interaction energies (isolated molecules, molecules kept rigid in the shapes that they have in contact, zero with the same shapes far apart, ±0.4 kJ/mol)

### C=CCC1C=C1 and C#N, C···C

distance (Å): interaction energy (kJ/mol)
- 3.02: -11
- 3.22: -15
- 3.42: -16
- 3.62: -15
- 3.82: -14
- 4.12: -12
- 4.42: -10
- 4.92: -7
- 5.42: -4
- 6.42: -2
- 7.42: -1
- 9.42: 0

### COC/C=C/P and CC(N)=O, O···H

- 1.59: -14
- 1.79: -28
- 1.99: -31
- 2.19: -29
- 2.39: -26
- 2.69: -21
- 2.99: -16
- 3.49: -10
- 3.99: -7
- 4.99: -3
- 5.99: -2
- 7.99: -1

### NC(=S)N[SiH3] and CF, N···F

- 2.60: -13
- 2.80: -23
- 3.00: -26
- 3.20: -24
- 3.40: -22
- 3.70: -17
- 4.00: -13
- 4.50: -9
- 5.00: -6
- 6.00: -3
- 7.00: -2
- 9.00: -1

### C1CO1 and CCCC, O···C

- 3.02: -4
- 3.22: -9
- 3.42: -10
- 3.62: -10
- 3.82: -8
- 4.12: -6
- 4.42: -5
- 4.92: -3
- 5.42: -1
- 6.42: -1
- 7.42: 0
- 9.42: 0

### O=C[O-] and [H][H], O···H

- 1.81: -5
- 2.01: -11
- 2.21: -12
- 2.41: -11
- 2.61: -10
- 2.91: -8
- 3.21: -6
- 3.71: -4
- 4.21: -2
- 5.21: -1
- 6.21: -1
- 8.21: 0

### OCC1CCC1 and COC=O, O···C

- 2.83: -9
- 3.03: -17
- 3.23: -19
- 3.43: -18
- 3.63: -16
- 3.93: -13
- 4.23: -10
- 4.73: -6
- 5.23: -4
- 6.23: -2
- 7.23: -1
- 9.23: 0